# Calculated bond dissociation enthalpy by substituent (isolated molecules, 298.15 K, machine-learned potential, ±0.019 eV)

substituent: molecule | product | bond dissociation enthalpy (eV)
trimethylsilyl: C[Si](C)(C)C1CCCC1=O | C[Si](C)(C)C1C[CH]CC1=O + [H] | 4.232
4-aminophenyl: Nc1ccc(C2CCCC2=O)cc1 | Nc1ccc(C2C[CH]CC2=O)cc1 + [H] | 4.254
phenyl: O=C1CCCC1c1ccccc1 | O=C1C[CH]CC1c1ccccc1 + [H] | 4.255
2-oxopropyl: CC(=O)CC1CCCC1=O | CC(=O)CC1C[CH]CC1=O + [H] | 4.263
aminomethyl: NCC1CCCC1=O | NCC1C[CH]CC1=O + [H] | 4.265
4-chlorophenyl: O=C1CCCC1c1ccc(Cl)cc1 | O=C1C[CH]CC1c1ccc(Cl)cc1 + [H] | 4.266
hydroxy: O=C1CCCC1O | O=C1C[CH]CC1O + [H] | 4.267
4-(trifluoromethyl)phenyl: O=C1CCCC1c1ccc(C(F)(F)F)cc1 | O=C1C[CH]CC1c1ccc(C(F)(F)F)cc1 + [H] | 4.269
acetamido: CC(=O)NC1CCCC1=O | CC(=O)NC1C[CH]CC1=O + [H] | 4.270
ethyl: CCC1CCCC1=O | CCC1C[CH]CC1=O + [H] | 4.271
cyclobutyl: O=C1CCCC1C1CCC1 | O=C1C[CH]CC1C1CCC1 + [H] | 4.272
methylthio: CSC1CCCC1=O | CSC1C[CH]CC1=O + [H] | 4.272
cyclopropyl: O=C1CCCC1C1CC1 | O=C1C[CH]CC1C1CC1 + [H] | 4.272
dimethylamino: CN(C)C1CCCC1=O | CN(C)C1C[CH]CC1=O + [H] | 4.272
methyl: CC1CCCC1=O | CC1C[CH]CC1=O + [H] | 4.273
hydroxymethyl: O=C1CCCC1CO | O=C1C[CH]CC1CO + [H] | 4.274
H: O=C1CCCC1 (cyclopentanone) | O=C1C[CH]CC1 + [H] | 4.275
propargyl: C#CCC1CCCC1=O | C#CCC1C[CH]CC1=O + [H] | 4.275
4-cyanophenyl: N#Cc1ccc(C2CCCC2=O)cc1 | N#Cc1ccc(C2C[CH]CC2=O)cc1 + [H] | 4.276
trifluoromethoxy: O=C1CCCC1OC(F)(F)F | O=C1C[CH]CC1OC(F)(F)F + [H] | 4.276
methoxymethyl: COCC1CCCC1=O | COCC1C[CH]CC1=O + [H] | 4.277
isopropenyl: C=C(C)C1CCCC1=O | C=C(C)C1C[CH]CC1=O + [H] | 4.277
allyl: C=CCC1CCCC1=O | C=CCC1C[CH]CC1=O + [H] | 4.278
carboxymethyl: O=C(O)CC1CCCC1=O | O=C(O)CC1C[CH]CC1=O + [H] | 4.278
tert-butyl: CC(C)(C)C1CCCC1=O | CC(C)(C)C1C[CH]CC1=O + [H] | 4.278
4-methylphenyl: Cc1ccc(C2CCCC2=O)cc1 | Cc1ccc(C2C[CH]CC2=O)cc1 + [H] | 4.278
dihydroxyboryl: O=C1CCCC1B(O)O | O=C1C[CH]CC1B(O)O + [H] | 4.279
4-methoxyphenyl: COc1ccc(C2CCCC2=O)cc1 | COc1ccc(C2C[CH]CC2=O)cc1 + [H] | 4.280
fluoromethyl: O=C1CCCC1CF | O=C1C[CH]CC1CF + [H] | 4.280
phenoxy: O=C1CCCC1Oc1ccccc1 | O=C1C[CH]CC1Oc1ccccc1 + [H] | 4.281
mercapto: O=C1CCCC1S | O=C1C[CH]CC1S + [H] | 4.281
2-thienyl: O=C1CCCC1c1cccs1 | O=C1C[CH]CC1c1cccs1 + [H] | 4.283
difluoromethyl: O=C1CCCC1C(F)F | O=C1C[CH]CC1C(F)F + [H] | 4.283
ethynyl: C#CC1CCCC1=O | C#CC1C[CH]CC1=O + [H] | 4.283
2-furyl: O=C1CCCC1c1ccco1 | O=C1C[CH]CC1c1ccco1 + [H] | 4.284
benzyl: O=C1CCCC1Cc1ccccc1 | O=C1C[CH]CC1Cc1ccccc1 + [H] | 4.284
carboxy: O=C(O)C1CCCC1=O | O=C(O)C1C[CH]CC1=O + [H] | 4.286
trifluoromethyl: O=C1CCCC1C(F)(F)F | O=C1C[CH]CC1C(F)(F)F + [H] | 4.292
acetyl: CC(=O)C1CCCC1=O | CC(=O)C1C[CH]CC1=O + [H] | 4.292
bromo: O=C1CCCC1Br | O=C1C[CH]CC1Br + [H] | 4.293